**Calculated reaction enthalpies from bond strengths (gas phase, 298.15 K, bond dissociation enthalpies in kJ/mol, ±2 kJ/mol)**

Brc1coc(C2CC2)n1 + methane, C -> Cc1coc(C2CC2)n1 + hydrogen bromide, Br; broken C-Br in Brc1coc(C2CC2)n1 357, C-H in methane, C 438; formed C-C in Cc1coc(C2CC2)n1 466, Br-H in hydrogen bromide, Br 365; ΔH 795 - 831 = -36 kJ/mol

NCC=Cc1cccc(S)c1 + chlorine, ClCl -> hydrogen chloride, Cl + NCC=Cc1ccc(Cl)c(S)c1; broken H-C in NCC=Cc1cccc(S)c1 474, Cl-Cl in chlorine, ClCl 242; formed H-Cl in hydrogen chloride, Cl 431, C-Cl in NCC=Cc1ccc(Cl)c(S)c1 407; ΔH 716 - 838 = -122 kJ/mol

CC(C)C(C)(C)CBr + hydrogen, [H][H] -> propane, CCC + CC(C)CBr; broken C-C in CC(C)C(C)(C)CBr 327, H-H in hydrogen, [H][H] 435; formed C-H in propane, CCC 412, C-H in CC(C)CBr 387; ΔH 762 - 799 = -37 kJ/mol